## Bonds broken and formed (computed, isolated molecules, 298.15 K, bond dissociation enthalpies in kcal/mol, ±0.5 kcal/mol)

COC(=O)c1cnc(Cl)cn1 + Cl (hydrogen chloride) → ClCl (chlorine) + COC(=O)c1cnccn1; broken Cl-C in COC(=O)c1cnc(Cl)cn1 92.4, Cl-H in Cl (hydrogen chloride) 103.0; formed Cl-Cl in ClCl (chlorine) 57.8, C-H in COC(=O)c1cnccn1 107.8; ΔH 195.4 - 165.6 = 29.8 kcal/mol